**Proton affinities, calculated (gas phase, 298.15 K, ±0.4 kcal/mol)**

**COC(=O)C(O)S**

ion formed: atom, proton affinity (kcal/mol)
COC(=[OH+])C(O)S: O, 197.1
COC(=O)C(O)[SH2+]: S, 185.0
C[OH+]C(=O)C(O)S: O, 177.9

**COC(O)S**

C[OH+]C(O)S: O, 188.2